## Proton affinities of CC#CC1C(=O)NC(=O)C1C#N (computed, isolated molecules, 298.15 K, ±0.5 kcal/mol)

ion formed: atom, proton affinity (kcal/mol)
- CC#CC1C(=[OH+])NC(=O)C1C#N: O, 190.1
- CC#CC1C(=O)NC(=[OH+])C1C#N: O, 187.3
- CC#CC1C(=O)NC(=O)C1C#[NH+]: N, 186.1